**Bonds broken and formed, computed (isolated molecules, 298.15 K, bond dissociation enthalpies in kcal/mol, machine-learned potential, ±0.6 kcal/mol)**

O=C(O)c1cccc(CCC2CC2)c1 + [H][H] (hydrogen) → c1ccc(CCC2CC2)cc1 + O=CO (formic acid); broken C-C in O=C(O)c1cccc(CCC2CC2)c1 106.9, H-H in [H][H] (hydrogen) 104.1; formed C-H in c1ccc(CCC2CC2)cc1 112.4, C-H in O=CO (formic acid) 98.4; ΔH 211.0 - 210.8 = 0.2 kcal/mol